Reaction energies (calculated, gas phase, 298.15 K, machine-learned potential, ±3 kJ/mol)

| reaction | type | heat of reaction (kJ/mol) | Gibbs energy of reaction (kJ/mol) |
| --- | --- | --- | --- |
| O=C(O)C=CCC(F)(F)F + Br (hydrogen bromide) = O=C(O)CC(Br)CC(F)(F)F | addition of hydrogen bromide to the C=C bond | -59 | -11 |
| O=C(O)C=CCC(F)(F)F = C=CCC(F)(F)F + O=C=O (carbon dioxide) | loss of carbon dioxide | -22 | -67 |